**Acidities (computed, gas phase, 298.15 K, ±0.5 kcal/mol)**

**CC(=O)c1ccnc(C2CO2)n1**

ion formed	atom	deprotonation enthalpy (kcal/mol)
[CH2-]C(=O)c1ccnc(C2CO2)n1	C	353.4

**C#CCCP**

ion formed	atom	deprotonation enthalpy (kcal/mol)
[C-]#CCCP	C	377.1

**c1ccc(CNCC2CC2)cc1**

ion formed	atom	deprotonation enthalpy (kcal/mol)
c1ccc(C[N-]CC2CC2)cc1	N	383.4